Conformers, calculated (gas phase, atoms numbered as in the SMILES, hydrogens last, from a machine-learned potential, ±0.4 kJ/mol)

O=C/C=C\ONc1cccs1:

{"conformer": "1", "shape": "O1-C2-C3-C4 -179°; C3-C4-O5-N6 -169°; C4-O5-N6-C7 119°; O5-N6-C7-C8 98°", "delta_e_kj_per_mol": 0.00}
{"conformer": "2", "shape": "O1-C2-C3-C4 -180°; C3-C4-O5-N6 -171°; C4-O5-N6-C7 105°; O5-N6-C7-C8 -17°", "delta_e_kj_per_mol": 4.26}
{"conformer": "3", "shape": "O1-C2-C3-C4 180°; C3-C4-O5-N6 174°; C4-O5-N6-C7 -108°; O5-N6-C7-C8 21°", "delta_e_kj_per_mol": 4.34}
{"conformer": "4", "shape": "O1-C2-C3-C4 1°; C3-C4-O5-N6 178°; C4-O5-N6-C7 -118°; O5-N6-C7-C8 -89°", "delta_e_kj_per_mol": 9.20}
{"conformer": "5", "shape": "O1-C2-C3-C4 0°; C3-C4-O5-N6 171°; C4-O5-N6-C7 -105°; O5-N6-C7-C8 -3°", "delta_e_kj_per_mol": 11.52}

18
O=C/C=C\ONc1cccs1 conformer 1, 0.00 kJ/mol
O 1.136 -4.466 -0.466
C 0.943 -3.331 -0.077
C 2.006 -2.338 0.047
C 1.807 -1.091 0.497
O 0.594 -0.674 0.937
N 0.599 0.771 1.117
C -0.365 1.330 0.253
C -1.644 1.720 0.538
C -2.292 2.294 -0.588
C -1.494 2.308 -1.697
S 0.059 1.661 -1.382
H -0.070 -2.996 0.195
H 3.003 -2.627 -0.248
H 2.587 -0.345 0.559
H 0.273 0.873 2.072
H -2.097 1.591 1.509
H -3.305 2.663 -0.581
H -1.739 2.658 -2.685

18
O=C/C=C\ONc1cccs1 conformer 2, 4.26 kJ/mol
O -3.736 2.066 1.448
C -2.589 1.841 1.120
C -1.604 1.248 2.021
C -0.334 1.001 1.672
O 0.141 1.328 0.442
N 1.442 0.777 0.258
C 1.352 -0.335 -0.616
C 0.248 -1.045 -0.980
C 0.590 -2.156 -1.809
C 1.926 -2.254 -2.045
S 2.807 -1.005 -1.252
H -2.241 2.073 0.101
H -1.923 0.996 3.021
H 0.396 0.542 2.324
H 1.959 1.534 -0.176
H -0.753 -0.785 -0.681
H -0.134 -2.845 -2.213
H 2.455 -2.981 -2.635

18
O=C/C=C\ONc1cccs1 conformer 3, 4.34 kJ/mol
O 4.415 0.266 -1.121
C 3.373 0.103 -0.519
C 2.607 -1.140 -0.571
C 1.462 -1.332 0.098
O 0.942 -0.369 0.905
N -0.339 -0.770 1.385
C -1.333 0.009 0.742
C -1.245 0.704 -0.426
C -2.498 1.286 -0.785
C -3.486 1.017 0.109
S -2.922 0.040 1.409
H 2.952 0.909 0.102
H 2.989 -1.944 -1.182
H 0.880 -2.242 0.057
H -0.300 -0.551 2.374
H -0.334 0.804 -0.993
H -2.648 1.881 -1.672
H -4.516 1.328 0.088

18
O=C/C=C\ONc1cccs1 conformer 4, 9.20 kJ/mol
O 0.411 3.124 -1.297
C 0.281 3.593 -0.185
C -0.337 2.915 0.952
C -0.831 1.664 0.938
O -0.806 0.883 -0.154
N -1.380 -0.425 0.156
C -0.378 -1.401 -0.036
C -0.050 -2.092 -1.169
C 1.008 -3.012 -0.947
C 1.461 -2.984 0.342
S 0.595 -1.867 1.304
H 0.643 4.613 0.031
H -0.407 3.454 1.885
H -1.281 1.208 1.810
H -2.072 -0.524 -0.579
H -0.538 -1.931 -2.119
H 1.421 -3.656 -1.707
H 2.259 -3.563 0.775

CNC(=O)[C@H](O)[Si](C)(C)c1c(S(C)(=O)=O)nnc(/C=N/O)c1Br:

{"conformer": "1", "shape": "C1-N2-C3-O4 2°; N2-C3-C5-O6 -7°; C3-C5-O6-H29 138°; C3-C5-Si7-C8 -71°; C5-Si7-C10-C11 31°; hydrogen bond O6-H···O15 1.90 Å", "delta_e_kj_per_mol": 0.00}
{"conformer": "2", "shape": "C1-N2-C3-O4 0°; N2-C3-C5-O6 -166°; C3-C5-O6-H29 -11°; C3-C5-Si7-C8 80°; C5-Si7-C10-C11 76°; hydrogen bond N2-H···O15 2.09 Å; hydrogen bond O6-H···O4 1.98 Å", "delta_e_kj_per_mol": 9.49}
{"conformer": "3", "shape": "C1-N2-C3-O4 -1°; N2-C3-C5-O6 -12°; C3-C5-O6-H29 -79°; C3-C5-Si7-C8 -109°; C5-Si7-C10-C11 79°; hydrogen bond O6-H···O14 1.92 Å", "delta_e_kj_per_mol": 9.83}
{"conformer": "4", "shape": "C1-N2-C3-O4 -3°; N2-C3-C5-O6 -14°; C3-C5-O6-H29 -78°; C3-C5-Si7-C8 -112°; C5-Si7-C10-C11 79°; hydrogen bond O6-H···O14 1.95 Å", "delta_e_kj_per_mol": 9.86}
{"conformer": "5", "shape": "C1-N2-C3-O4 5°; N2-C3-C5-O6 5°; C3-C5-O6-H29 165°; C3-C5-Si7-C8 12°; C5-Si7-C10-C11 -36°; hydrogen bond O6-H···O15 2.07 Å", "delta_e_kj_per_mol": 13.52}

CNC(=O)[C@H](O)[Si](C)(C)c1c(S(C)(=O)=O)nnc(/C=N\O)c1Br:

{"conformer": "1", "shape": "C1-N2-C3-O4 2°; N2-C3-C5-O6 -8°; C3-C5-O6-H29 138°; C3-C5-Si7-C8 55°; C5-Si7-C10-C11 30°; hydrogen bond O6-H···O14 1.90 Å; hydrogen bond O21-H···N17 1.73 Å", "delta_e_kj_per_mol": 0.00}
{"conformer": "2", "shape": "C1-N2-C3-O4 1°; N2-C3-C5-O6 -7°; C3-C5-O6-H29 139°; C3-C5-Si7-C8 -69°; C5-Si7-C10-C11 29°; hydrogen bond N2-H···O6 2.08 Å; hydrogen bond O6-H···O14 1.89 Å", "delta_e_kj_per_mol": 7.55}
{"conformer": "3", "shape": "C1-N2-C3-O4 4°; N2-C3-C5-O6 -23°; C3-C5-O6-H29 -74°; C3-C5-Si7-C8 -87°; C5-Si7-C10-C11 22°; hydrogen bond O6-H···O14 1.89 Å; hydrogen bond O21-H···N17 1.73 Å", "delta_e_kj_per_mol": 13.04}
{"conformer": "4", "shape": "C1-N2-C3-O4 0°; N2-C3-C5-O6 -5°; C3-C5-O6-H29 -89°; C3-C5-Si7-C8 38°; C5-Si7-C10-C11 -97°; hydrogen bond O6-H···O15 1.85 Å", "delta_e_kj_per_mol": 24.87}
{"conformer": "5", "shape": "C1-N2-C3-O4 -5°; N2-C3-C5-O6 -173°; C3-C5-O6-H29 -5°; C3-C5-Si7-C8 52°; C5-Si7-C10-C11 32°; hydrogen bond O6-H···O4 1.95 Å", "delta_e_kj_per_mol": 25.03}

COc1ccc(/C=C(/O)Cc2cccs2)cc1:

{"conformer": "1", "shape": "C1-O2-C3-C4 -1°; C5-C6-C7-C8 43°; C7-C8-O9-H24 3°; C7-C8-C10-C11 -104°; C8-C10-C11-C12 -36°", "delta_e_kj_per_mol": 0.00}
{"conformer": "2", "shape": "C1-O2-C3-C4 1°; C5-C6-C7-C8 -45°; C7-C8-O9-H24 159°; C7-C8-C10-C11 -133°; C8-C10-C11-C12 -104°", "delta_e_kj_per_mol": 0.25}
{"conformer": "3", "shape": "C1-O2-C3-C4 -1°; C5-C6-C7-C8 -52°; C7-C8-O9-H24 -161°; C7-C8-C10-C11 127°; C8-C10-C11-C12 107°", "delta_e_kj_per_mol": 1.05}
{"conformer": "4", "shape": "C1-O2-C3-C4 179°; C5-C6-C7-C8 52°; C7-C8-O9-H24 160°; C7-C8-C10-C11 -129°; C8-C10-C11-C12 -106°", "delta_e_kj_per_mol": 1.35}
{"conformer": "5", "shape": "C1-O2-C3-C4 -1°; C5-C6-C7-C8 -139°; C7-C8-O9-H24 162°; C7-C8-C10-C11 -116°; C8-C10-C11-C12 24°", "delta_e_kj_per_mol": 2.20}

COc1ccc(/C=C(\O)Cc2cccs2)cc1:

{"conformer": "1", "shape": "C1-O2-C3-C4 0°; C5-C6-C7-C8 -46°; C7-C8-O9-H24 -5°; C7-C8-C10-C11 3°; C8-C10-C11-C12 -96°", "delta_e_kj_per_mol": 0.00}
{"conformer": "2", "shape": "C1-O2-C3-C4 180°; C5-C6-C7-C8 177°; C7-C8-O9-H24 -164°; C7-C8-C10-C11 131°; C8-C10-C11-C12 109°", "delta_e_kj_per_mol": 0.03}
{"conformer": "3", "shape": "C1-O2-C3-C4 -179°; C5-C6-C7-C8 -136°; C7-C8-O9-H24 6°; C7-C8-C10-C11 4°; C8-C10-C11-C12 -95°", "delta_e_kj_per_mol": 0.05}
{"conformer": "4", "shape": "C1-O2-C3-C4 0°; C5-C6-C7-C8 137°; C7-C8-O9-H24 -6°; C7-C8-C10-C11 -6°; C8-C10-C11-C12 94°", "delta_e_kj_per_mol": 0.59}
{"conformer": "5", "shape": "C1-O2-C3-C4 179°; C5-C6-C7-C8 -174°; C7-C8-O9-H24 162°; C7-C8-C10-C11 -126°; C8-C10-C11-C12 60°", "delta_e_kj_per_mol": 3.55}

C=CCc1cc(-c2ccc(F)cc2)n[nH]1:

{"conformer": "1", "shape": "C1-C2-C3-C4 -116°; C2-C3-C4-C5 -140°; C5-C6-C7-C8 -172°", "delta_e_kj_per_mol": 0.00}
{"conformer": "2", "shape": "C1-C2-C3-C4 4°; C2-C3-C4-C5 -104°; C5-C6-C7-C8 6°", "delta_e_kj_per_mol": 2.14}
{"conformer": "3", "shape": "C1-C2-C3-C4 119°; C2-C3-C4-C5 -37°; C5-C6-C7-C8 166°", "delta_e_kj_per_mol": 3.90}